## Calculated acidities of C=CC1CCN(S)C(=O)C1 (gas phase, 298.15 K, machine-learned potential, ±0.5 kcal/mol)

ion formed: atom; deprotonation enthalpy (kcal/mol)
C=CC1CCN([S-])C(=O)C1: S; 341.9